Bond dissociation enthalpy by substituent (computed, gas phase, 298.15 K, ±0.5 kcal/mol):

substituent: molecule | product | bond dissociation enthalpy (kcal/mol)
2-thienyl: N#CC[SiH2]Cc1cccs1 | N#CC[SiH2] + [CH2]c1cccs1 | 77.0
4-methoxyphenyl: COc1ccc(C[SiH2]CC#N)cc1 | [CH2]c1ccc(OC)cc1 + N#CC[SiH2] | 79.6
4-fluorophenyl: N#CC[SiH2]Cc1ccc(F)cc1 | N#CC[SiH2] + [CH2]c1ccc(F)cc1 | 79.8
nitro: N#CC[SiH2]C[N+](=O)[O-] | N#CC[SiH2] + [CH2][N+](=O)[O-] | 88.6
carbamoyl: N#CC[SiH2]CC(N)=O | N#CC[SiH2] + [CH2]C(N)=O | 89.9
hydroxymethyl: N#CC[SiH2]CCO | N#CC[SiH2] + [CH2]CO | 91.4
H: C[SiH2]CC#N | [CH3] + N#CC[SiH2] | 92.2

methylsulfonyl: CCC(=O)NCS(C)(=O)=O | C[CH]C(=O)NCS(C)(=O)=O + [H] | 93.2
hydroxy: CCC(=O)NCO | C[CH]C(=O)NCO + [H] | 93.2
methylthio: CCC(=O)NCSC | C[CH]C(=O)NCSC + [H] | 93.3
amino: CCC(=O)NCN | C[CH]C(=O)NCN + [H] | 93.3
H: CCC(=O)NC | C[CH]C(=O)NC + [H] | 93.4
formyl: CCC(=O)NCC=O | C[CH]C(=O)NCC=O + [H] | 93.4
ethynyl: C#CCNC(=O)CC | C#CCNC(=O)[CH]C + [H] | 93.4
acetyl: CCC(=O)NCC(C)=O | C[CH]C(=O)NCC(C)=O + [H] | 93.4
nitro: CCC(=O)NC[N+](=O)[O-] | C[CH]C(=O)NC[N+](=O)[O-] + [H] | 93.5
methoxy: CCC(=O)NCOC | C[CH]C(=O)NCOC + [H] | 93.5
cyclopropyl: CCC(=O)NCC1CC1 | C[CH]C(=O)NCC1CC1 + [H] | 93.5
tert-butyl: CCC(=O)NCC(C)(C)C | C[CH]C(=O)NCC(C)(C)C + [H] | 93.5

bromo: COCC(N)CBr | COC[C](N)CBr + [H] | 84.8
tert-butyl: COCC(N)CC(C)(C)C | COC[C](N)CC(C)(C)C + [H] | 89.0
mercapto: COCC(N)CS | COC[C](N)CS + [H] | 89.7
fluoro: COCC(N)CF | COC[C](N)CF + [H] | 90.5
isopropyl: COCC(N)CC(C)C | COC[C](N)CC(C)C + [H] | 91.2
trifluoromethyl: COCC(N)CC(F)(F)F | COC[C](N)CC(F)(F)F + [H] | 91.3
acetyl: COCC(N)CC(C)=O | COC[C](N)CC(C)=O + [H] | 91.4
carbamoyl: COCC(N)CC(N)=O | COC[C](N)CC(N)=O + [H] | 91.6
benzyl: COCC(N)CCc1ccccc1 | COC[C](N)CCc1ccccc1 + [H] | 91.7
methyl: CCC(N)COC | CC[C](N)COC + [H] | 91.7
amino: COCC(N)CN | COC[C](N)CN + [H] | 92.4
methoxycarbonyl: COCC(N)CC(=O)OC | COC[C](N)CC(=O)OC + [H] | 92.9